Relaxed molecules, calculated positions (Å). Atoms in the order of the SMILES, hydrogens last

18
C6H7ClF2O2
O 2.076 -2.208 -0.495
C 1.354 -1.262 -0.612
O 1.593 -0.243 -1.455
C 0.618 0.802 -1.291
C -0.588 0.142 -0.618
C -1.443 1.111 0.171
Cl -2.102 2.354 -0.934
C 0.061 -1.008 0.160
C 0.427 -0.752 1.604
F 1.135 0.408 1.713
F -0.694 -0.604 2.356
H 1.050 1.583 -0.666
H 0.395 1.200 -2.274
H -1.210 -0.304 -1.394
H -2.291 0.618 0.633
H -0.874 1.637 0.930
H -0.532 -1.921 0.145
H 1.026 -1.555 2.026

SMILES: O=C1OC[C@H](CCl)[C@@H]1C(F)F


11
C4H5NO
N 1.096 1.880 1.717
C 0.942 1.141 0.839
C 0.724 0.256 -0.270
C 0.283 -1.172 -0.003
C -0.699 -0.202 -0.540
O -1.700 0.182 0.339
H 1.360 0.436 -1.124
H 0.680 -1.935 -0.654
H 0.152 -1.443 1.033
H -0.982 -0.272 -1.582
H -1.856 1.125 0.244

SMILES: N#C[C@H]1C[C@H]1O